# Computed enthalpies of homolysis (gas phase, 298.15 K, ±0.5 kcal/mol)

## CCc1ncnc(O)n1

| bond | radicals formed | enthalpy of homolysis (kcal/mol) |
| --- | --- | --- |
| C-O | CCc1n[c]ncn1 + [OH] | 119.0 |
| O-H | CCc1ncnc([O])n1 + [H] | 111.9 |
| C-H | CCc1n[c]nc(O)n1 + [H] | 108.2 |
| C-C | [CH2]C + Oc1n[c]ncn1 | 102.5 |
| C-H | [CH2]Cc1ncnc(O)n1 + [H] | 102.4 |
| C-H | C[CH]c1ncnc(O)n1 + [H] | 89.3 |
| C-C | [CH3] + [CH2]c1ncnc(O)n1 | 81.8 |

## CCc1ncncn1

| bond | radicals formed | enthalpy of homolysis (kcal/mol) |
| --- | --- | --- |
| C-H | CCc1n[c]ncn1 + [H] | 107.7 |
| C-H | [CH2]Cc1ncncn1 + [H] | 102.3 |
| C-C | [CH2]C + [c]1ncncn1 | 102.0 |
| C-H | C[CH]c1ncncn1 + [H] | 88.8 |
| C-C | [CH3] + [CH2]c1ncncn1 | 81.4 |